## Vibrations (computed, isolated molecules, harmonic)

### FC(F)(F)O[N@@]1C[C@@H]1c1ccco1, C7H6F3NO2

Vibrational wavenumbers, cm⁻¹: 27, 42, 55, 90, 142, 204, 280, 349, 376, 418, 463, 483, 596, 609, 626, 648, 693, 725, 756, 806, 834, 859, 883, 898, 914, 934, 998, 1017, 1037, 1100, 1112, 1137, 1150, 1175, 1231, 1238, 1239, 1268, 1286, 1294, 1394, 1446, 1495, 1547, 1651, 3154, 3193, 3255, 3260, 3272, 3295
Zero-point energy: 81.4 kcal/mol
Entropy at 298.15 K (vibrations below 60 cm^-1 counted as 60): 441.2 J/(mol K)
Rotational constants (GHz): 1.830, 0.436, 0.389

### FC(F)(F)O[N@@]1C[C@H]1c1ccco1, C7H6F3NO2

Vibrational wavenumbers, cm⁻¹: 37, 46, 58, 104, 158, 226, 245, 359, 410, 432, 466, 524, 590, 608, 628, 642, 696, 737, 753, 762, 829, 856, 884, 900, 906, 951, 974, 1027, 1037, 1096, 1106, 1138, 1161, 1189, 1227, 1232, 1249, 1290, 1291, 1300, 1391, 1427, 1492, 1548, 1648, 3150, 3191, 3252, 3261, 3272, 3295
Zero-point energy: 81.6 kcal/mol
Entropy at 298.15 K (vibrations below 60 cm^-1 counted as 60): 436.9 J/(mol K)
Rotational constants (GHz): 1.369, 0.605, 0.514